Distorted molecules, computed positions (pm), displacements from the relaxed shape (pm), forces (nN, ±0.014) and work on the way back, half of force times distance (zJ). Atoms in the order of the SMILES, hydrogens last

COC[C@@H]1CC[C@H](c2ccccc2)C1=O

atom	x (pm)	y (pm)	z (pm)	dx (pm)	dy (pm)	dz (pm)	Fx (nN)	Fy (nN)	Fz (nN)	work (zJ)
C1	-105.7	326.2	108.1	-0.8	2.1	-1.3	1.955	-1.709	0.200	3
O2	-31.9	232.3	28.8	3.3	1.0	-0.6	-0.176	0.848	0.513	0
C3	108.3	262.1	24.8	5.6	0.3	2.1	-2.588	1.318	-2.192	9
C4	171.8	152.3	-56.6	-0.3	0.1	-0.9	3.082	0.720	0.644	1
C5	116.0	128.9	-196.4	1.9	1.8	-1.0	-0.752	-1.382	1.171	3
C6	19.3	8.5	-177.2	2.7	-1.4	0.9	-1.712	1.138	-1.456	4
C7	83.2	-82.1	-75.5	0.0	-1.8	-2.1	0.645	1.335	1.404	3
C8	-4.7	-174.7	-1.0	3.1	1.6	1.8	-2.417	-4.160	0.206	7
C9	0.1	-317.7	-24.0	-2.2	-4.2	-0.1	1.504	4.357	0.030	11
C10	-85.3	-402.7	41.4	-0.7	-0.8	1.9	0.160	-0.143	-0.499	0
C11	-180.9	-351.0	126.0	1.5	2.4	0.7	-2.492	-1.815	2.483	3
C12	-192.2	-215.3	152.1	0.6	1.1	4.6	1.347	-0.967	-1.987	5
C13	-106.8	-130.0	84.7	-0.6	-1.6	0.8	1.708	2.309	-0.655	3
C14	154.9	19.6	17.0	1.4	0.0	-1.4	-0.146	-0.299	0.045	0
O15	187.5	0.6	131.3	-0.6	0.9	-0.8	0.055	-0.044	-0.144	0
H16	-97.8	425.2	70.0	-1.1	-0.1	1.5	0.204	1.464	-0.832	1
H17	-207.1	294.7	105.0	2.2	0.5	-5.3	-1.271	-0.392	0.154	2
H18	-67.7	326.6	210.8	-1.2	2.3	-1.0	-0.221	-0.129	0.001	0
H19	121.7	359.9	-28.4	4.5	0.9	-2.4	0.040	-0.879	0.665	1
H20	143.5	271.7	125.5	-1.5	5.3	1.8	0.978	-0.345	0.896	1
H21	281.4	180.2	-58.7	2.8	4.3	-0.9	-1.549	-0.858	-0.024	4
H22	195.4	100.4	-263.8	1.2	1.6	0.0	0.428	-0.074	-0.337	0
H23	65.7	214.6	-236.1	0.6	-0.8	0.1	-0.477	0.760	-0.383	0
H24	-78.3	43.5	-139.5	-0.2	-2.8	-1.2	0.759	0.049	0.024	0
H25	-3.8	-40.5	-272.2	-0.6	2.4	-1.1	0.353	-0.164	0.187	0
H26	162.2	-136.8	-122.9	-1.9	-0.6	-0.9	0.975	-0.797	-0.514	0
H27	78.3	-349.4	-91.4	-0.3	2.2	-0.7	-0.080	-0.723	-0.083	1
H28	-77.7	-508.2	23.6	-2.0	0.0	1.8	-0.137	-0.496	0.050	0
H29	-250.9	-421.6	178.7	-0.9	0.1	3.9	1.301	1.255	-1.017	3
H30	-267.5	-177.4	214.9	0.8	0.7	0.1	-1.168	0.549	1.142	0
H31	-112.3	-20.9	97.0	1.8	1.1	-4.7	-0.309	-0.729	0.307	1

Sum of the work: 65 zJ. Energy above the relaxed shape: 66 zJ

C#Cc1ncccc1F

atom	x (pm)	y (pm)	z (pm)	dx (pm)	dy (pm)	dz (pm)	Fx (nN)	Fy (nN)	Fz (nN)	work (zJ)
C1	-10.0	-67.5	-325.5	3.4	1.0	2.5	-0.206	0.233	2.357	-3
C2	-15.3	-41.0	-206.2	-0.4	-2.8	5.1	0.466	-0.741	-5.156	12
C3	-10.4	-5.0	-72.6	3.9	-0.7	-0.3	-2.021	-0.182	4.865	5
N4	-104.0	81.1	-23.8	-3.1	-7.1	4.7	0.625	-0.310	-3.614	8
C5	-102.7	113.9	101.6	-3.2	-5.0	0.6	-2.201	4.197	2.055	6
C6	-12.0	66.2	192.2	1.3	5.6	-1.1	-1.197	-0.346	1.006	2
C7	72.1	-29.7	147.8	-4.5	5.6	-1.3	6.466	-4.973	4.968	32
C8	72.4	-73.0	20.3	-2.3	-6.1	5.4	-1.588	2.782	-4.879	20
F9	154.9	-160.0	-33.3	-4.4	-1.4	-0.9	1.218	-1.325	0.945	2
H10	-9.1	-97.5	-427.6	3.8	-3.0	3.3	-0.011	0.132	0.111	0
H11	-173.1	197.5	136.0	-2.2	3.6	3.6	1.206	-2.380	-1.093	8
H12	-21.2	87.6	296.0	-4.4	-2.0	-1.3	0.360	0.675	0.778	2
H13	151.4	-84.4	218.8	5.2	0.3	3.6	-3.117	2.238	-2.344	12

Sum of the work: 106 zJ. Energy above the relaxed shape: 111 zJ

O=C(CCF)O/N=C/F

atom	x (pm)	y (pm)	z (pm)	dx (pm)	dy (pm)	dz (pm)	Fx (nN)	Fy (nN)	Fz (nN)	work (zJ)
O1	-80.2	81.6	119.0	8.3	-11.1	4.5	-6.066	4.305	4.830	38
C2	-9.6	41.1	38.8	-0.9	3.7	-6.8	6.321	-5.220	0.045	13
C3	73.4	-88.0	69.1	6.3	0.1	-12.0	-15.970	4.108	5.011	80
C4	-34.6	-181.2	161.7	-12.8	4.7	8.0	26.224	-24.825	-31.050	350
F5	-125.3	-229.1	77.5	-8.9	5.9	12.6	-3.031	-2.131	-2.445	8
O6	19.8	98.4	-77.8	-10.6	19.1	1.1	11.147	-24.564	6.125	290
N7	-18.8	201.1	-111.7	6.9	-3.9	0.0	-9.776	21.129	-3.320	75
C8	-17.8	211.8	-232.9	-0.2	-6.0	4.1	-3.555	9.644	-5.292	39
F9	-68.8	332.9	-287.8	-8.9	2.0	2.2	1.479	-3.069	1.874	8
H10	102.2	-129.8	-8.9	-7.8	3.8	-1.1	4.589	-6.608	-10.640	25
H11	134.2	-74.1	140.8	-14.8	-15.8	-6.1	8.261	2.787	7.055	105
H12	-72.8	-132.2	208.6	1.9	5.1	-26.7	-20.349	27.500	28.720	333
H13	31.3	-262.7	191.6	-4.3	7.8	0.5	-0.837	0.266	1.466	-3
H14	17.6	159.1	-312.6	-3.6	13.3	-4.8	1.563	-3.321	-2.378	19

Sum of the work: 1380 zJ. Energy above the relaxed shape: 1174 zJ

C=C[C@@H](OC/C=C/COC)C(C)=O

atom	x (pm)	y (pm)	z (pm)	dx (pm)	dy (pm)	dz (pm)	Fx (nN)	Fy (nN)	Fz (nN)	work (zJ)
C1	-282.2	-36.8	-124.2	4.7	0.8	0.5	2.936	-3.498	-0.616	-5
C2	-304.7	88.8	-91.4	-0.3	-0.3	-3.5	-2.321	-0.977	1.087	1
C3	-201.8	169.3	-33.2	-7.2	-6.2	-1.7	6.238	2.356	1.933	31
O4	-70.3	100.0	-20.8	5.9	-4.0	-15.3	-4.038	-0.977	4.432	44
C5	-85.1	46.6	114.7	-5.3	9.6	-4.5	12.156	-0.987	-2.273	32
C6	35.0	-63.8	148.3	-1.7	-8.7	16.3	3.628	12.034	-20.989	226
C7	134.7	-72.5	35.7	7.4	2.8	-1.0	-9.535	1.510	8.391	37
C8	241.5	-160.5	52.9	-1.9	7.4	2.4	3.031	-8.644	-0.175	35
O9	243.1	-231.3	185.2	1.0	-0.1	9.3	-2.971	3.643	-2.493	13
C10	345.8	-317.7	201.3	-5.9	0.7	10.7	5.138	-0.901	-8.315	60
C11	-167.7	274.5	-125.0	-2.1	-10.8	8.9	-5.614	12.412	-7.609	95
C12	-51.4	274.0	-215.5	-5.8	6.8	6.6	2.079	-6.384	-3.655	40
O13	-249.9	378.3	-150.5	-8.4	-0.7	-7.5	4.757	-7.745	3.352	30
H14	-175.7	-86.5	-113.2	15.2	-0.4	-0.1	-3.802	2.033	-0.224	29
H15	-359.6	-101.2	-164.8	8.7	-6.2	1.5	0.100	0.356	-0.003	1
H16	-399.5	140.5	-95.9	0.5	2.1	4.2	-0.334	-0.496	-0.521	2
H17	-216.6	232.2	59.7	13.8	6.2	0.8	-1.054	-2.166	-0.744	14
H18	-78.2	124.2	183.2	0.1	13.4	-17.2	-0.325	2.125	2.080	4
H19	-150.6	-22.6	131.0	22.4	-2.8	2.1	-8.893	-4.615	0.454	93
H20	36.7	-116.6	225.1	-8.6	-8.6	-0.9	0.465	-7.000	10.794	-23
H21	119.0	-26.2	-60.9	-0.4	-3.8	-3.5	-0.027	0.520	0.585	2
H22	239.0	-243.5	-34.0	-1.4	-0.3	-4.4	0.192	2.120	2.848	7
H23	334.9	-113.3	40.9	-2.2	-1.3	3.3	2.234	1.029	-0.090	3
H24	344.4	-367.2	290.7	-0.6	-4.6	1.0	-0.695	-1.804	3.528	-6
H25	448.6	-270.9	187.1	2.1	-6.3	5.7	-1.577	-0.009	0.899	-1
H26	352.1	-393.7	110.1	2.9	4.2	-5.4	-0.790	1.379	2.903	6
H27	44.4	269.9	-162.8	-0.5	0.5	-1.2	-0.292	-0.150	-0.098	0
H28	-56.3	161.6	-279.4	-6.8	-7.8	-9.6	0.352	4.604	3.102	34
H29	-45.6	345.5	-298.7	-1.7	-0.7	-2.1	-1.043	0.235	1.421	1

Sum of the work: 805 zJ. Energy above the relaxed shape: 852 zJ

COC[C@@H]1C[C@H]1c1cccs1

atom	x (pm)	y (pm)	z (pm)	dx (pm)	dy (pm)	dz (pm)	Fx (nN)	Fy (nN)	Fz (nN)	work (zJ)
C1	-328.5	193.1	85.9	0.0	0.0	0.0	-8.494	8.333	2.017	0
O2	-236.4	112.3	68.2	-12.6	11.0	2.4	14.236	-10.870	-2.041	152
C3	-101.4	150.9	115.4	0.0	0.0	0.0	-2.447	0.901	-0.121	0
C4	4.3	47.4	95.6	0.0	0.0	0.0	-1.072	-0.442	-0.326	0
C5	146.3	90.9	73.0	0.0	0.0	0.0	-0.124	0.184	-0.077	0
C6	66.5	33.6	-40.8	0.0	0.0	0.0	0.134	-0.086	-0.033	0
C7	100.3	-100.4	-93.1	0.0	0.0	0.0	0.007	-0.042	-0.014	0
C8	222.5	-161.8	-99.2	0.0	0.0	0.0	-0.050	0.042	0.005	0
C9	216.9	-291.8	-156.7	0.0	0.0	0.0	0.025	-0.055	-0.006	0
C10	90.2	-326.9	-193.4	0.0	0.0	0.0	0.006	0.034	0.021	0
S11	-22.4	-202.8	-157.7	0.0	0.0	0.0	0.014	0.001	0.000	0
H12	-344.2	212.6	192.4	0.0	0.0	0.0	-0.786	0.716	0.544	0
H13	-308.0	288.2	35.7	0.0	0.0	0.0	-0.661	0.957	-0.045	0
H14	-418.7	149.3	44.0	0.0	0.0	0.0	-0.679	0.425	0.055	0
H15	-111.7	176.1	221.7	0.0	0.0	0.0	-0.001	-0.009	-0.052	0
H16	-73.9	243.1	62.1	0.0	0.0	0.0	-0.074	-0.097	0.035	0
H17	-9.8	-44.8	150.2	0.0	0.0	0.0	0.046	-0.024	0.010	0
H18	167.2	196.9	71.0	0.0	0.0	0.0	0.002	0.013	-0.008	0
H19	224.5	29.7	115.2	0.0	0.0	0.0	-0.069	-0.012	0.048	0
H20	30.7	104.8	-114.1	0.0	0.0	0.0	-0.008	0.013	-0.002	0
H21	313.0	-114.6	-64.3	0.0	0.0	0.0	0.033	0.003	0.002	0
H22	302.7	-355.9	-169.9	0.0	0.0	0.0	-0.032	0.022	-0.002	0
H23	57.2	-418.7	-238.9	0.0	0.0	0.0	-0.002	-0.005	-0.011	0

Sum of the work: 152 zJ. Energy above the relaxed shape: 133 zJ